Conformers (calculated, gas phase, atoms numbered as in the SMILES, hydrogens last, ±0.4 kJ/mol):

CN[C@@H]1CC[C@@H]2CC[C@@H](NCc3cccc(OC)c3)[C@@H]2N1

conformer,shape,relative energy (kJ/mol)
1,C1-N2-C3-C4 -67°; C8-C9-N10-C11 -70°; C9-N10-C11-C12 94°; N10-C11-C12-C13 33°; C15-C16-O17-C18 1°; N2 on C3 equatorial; C7 on C6 axial; C9 on C20 equatorial,0.00
2,C1-N2-C3-C4 -165°; C8-C9-N10-C11 -73°; C9-N10-C11-C12 85°; N10-C11-C12-C13 47°; C15-C16-O17-C18 180°; N2 on C3 equatorial; C7 on C6 axial; C9 on C20 equatorial,6.13
3,C1-N2-C3-C4 -68°; C8-C9-N10-C11 -168°; C9-N10-C11-C12 59°; N10-C11-C12-C13 65°; C15-C16-O17-C18 -2°,9.61
4,C1-N2-C3-C4 63°; C8-C9-N10-C11 -174°; C9-N10-C11-C12 -177°; N10-C11-C12-C13 -50°; C15-C16-O17-C18 -1°; N2 on C3 equatorial; C7 on C6 axial; C9 on C20 equatorial,11.30
5,C1-N2-C3-C4 -63°; C8-C9-N10-C11 -69°; C9-N10-C11-C12 -59°; N10-C11-C12-C13 100°; C15-C16-O17-C18 -1°,14.95

CN[C@@H]1CC[C@@H]2CC[C@@H](NCc3cccc(OC)c3)[C@H]2N1

conformer,shape,relative energy (kJ/mol)
1,C1-N2-C3-C4 -171°; C8-C9-N10-C11 -83°; C9-N10-C11-C12 -72°; N10-C11-C12-C13 155°; C15-C16-O17-C18 179°; N2 on C3 axial; C7 on C6 equatorial; C9 on C20 equatorial,0.00
2,C1-N2-C3-C4 -168°; C8-C9-N10-C11 -91°; C9-N10-C11-C12 -60°; N10-C11-C12-C13 -53°; C15-C16-O17-C18 180°; N2 on C3 axial; C7 on C6 equatorial; C9 on C20 equatorial; hydrogen bond N10-H···N21 2.30 Å,2.54
3,C1-N2-C3-C4 -71°; C8-C9-N10-C11 -89°; C9-N10-C11-C12 -59°; N10-C11-C12-C13 131°; C15-C16-O17-C18 -180°; N2 on C3 axial; C7 on C6 equatorial; C9 on C20 equatorial,4.15
4,C1-N2-C3-C4 -168°; C8-C9-N10-C11 -77°; C9-N10-C11-C12 173°; N10-C11-C12-C13 -103°; C15-C16-O17-C18 0°; N2 on C3 axial; C7 on C6 equatorial; C9 on C20 equatorial,8.86
5,C1-N2-C3-C4 -168°; C8-C9-N10-C11 -77°; C9-N10-C11-C12 171°; N10-C11-C12-C13 74°; C15-C16-O17-C18 -178°; N2 on C3 axial; C7 on C6 equatorial; C9 on C20 equatorial,9.22